Electron affinities of radicals, calculated (gas phase, 298.15 K, machine-learned potential, ±2 kJ/mol)

radical,anion,electron affinity (kJ/mol)
CC(=N[O])c1ccncc1,CC(=N[O-])c1ccncc1,213.5